## Bond strengths of C[Si](C)(C)c1ccc[nH]1, calculated (isolated molecules, 298.15 K, ±0.5 kcal/mol)

| bond | radicals formed | bond dissociation enthalpy (kcal/mol) |
| --- | --- | --- |
| C-H | C[Si](C)(C)c1cc[c][nH]1 + [H] (hydrogen atom) | 119.2 |
| C-H | C[Si](C)(C)c1c[c]c[nH]1 + [H] (hydrogen atom) | 119.1 |
| C-H | C[Si](C)(C)c1[c]cc[nH]1 + [H] (hydrogen atom) | 118.4 |
| C-Si | C[Si](C)C + [c]1ccc[nH]1 | 112.8 |
| C-H | [CH2][Si](C)(C)c1ccc[nH]1 + [H] (hydrogen atom) | 101.4 |
| N-H | C[Si](C)(C)C1=CC=C[N]1 + [H] (hydrogen atom) | 96.4 |
| C-Si | [CH3] (methyl radical) + C[Si](C)c1ccc[nH]1 | 91.2 |